Computed proton affinities (gas phase, 298.15 K, from a machine-learned potential, ±0.5 kcal/mol):

CSc1ccc2cc(N)oc2c1:

ion formed	atom	proton affinity (kcal/mol)
C[SH+]c1ccc2cc(N)oc2c1	S	209.6
CSc1ccc2cc([NH3+])oc2c1	N	203.3

C1CC2NCSC2N1:

ion formed	atom	proton affinity (kcal/mol)
C1CC2NCSC2[NH2+]1	N	226.4
C1CC2[NH2+]CSC2N1	N	221.0

CCCC(O)CCC(F)(F)F:

ion formed	atom	proton affinity (kcal/mol)
CCCC([OH2+])CCC(F)(F)F	O	193.7

CC(=O)CNc1cccc(C(N)=O)c1:

ion formed	atom	proton affinity (kcal/mol)
CC(=O)CNc1cccc(C(N)=[OH+])c1	O	218.3
CC(=O)C[NH2+]c1cccc(C(N)=O)c1	N	218.2
CC(=[OH+])CNc1cccc(C(N)=O)c1	O	208.0